## Calculated conformers (isolated molecules, atoms numbered as in the SMILES, hydrogens last, from a machine-learned potential, ±0.4 kJ/mol)

### C=CO[C@H](/C=C\CCl)c1ccc(C)cc1

conformer: shape | ΔE (kJ/mol)
1: C1-C2-O3-C4 -4°; C2-O3-C4-C5 -165°; O3-C4-C5-C6 124°; C5-C6-C7-Cl8 100°; O3-C4-C9-C10 25° | 0.0
2: C1-C2-O3-C4 -3°; C2-O3-C4-C5 -165°; O3-C4-C5-C6 135°; C5-C6-C7-Cl8 -123°; O3-C4-C9-C10 -149° | 2.9
3: C1-C2-O3-C4 2°; C2-O3-C4-C5 -75°; O3-C4-C5-C6 143°; C5-C6-C7-Cl8 -114°; O3-C4-C9-C10 -137° | 3.1
4: C1-C2-O3-C4 -3°; C2-O3-C4-C5 -159°; O3-C4-C5-C6 -134°; C5-C6-C7-Cl8 -105°; O3-C4-C9-C10 -149° | 7.6
5: C1-C2-O3-C4 171°; C2-O3-C4-C5 -69°; O3-C4-C5-C6 124°; C5-C6-C7-Cl8 -106°; O3-C4-C9-C10 176° | 7.8

### C=CO[C@H](/C=C/CCl)c1ccc(Cl)cc1

1: C1-C2-O3-C4 -3°; C2-O3-C4-C5 -162°; O3-C4-C5-C6 -130°; C5-C6-C7-Cl8 -118°; O3-C4-C9-C10 -144° | 0.0
2: C1-C2-O3-C4 -4°; C2-O3-C4-C5 -165°; O3-C4-C5-C6 121°; C5-C6-C7-Cl8 -119°; O3-C4-C9-C10 -154° | 0.0
3: C1-C2-O3-C4 -3°; C2-O3-C4-C5 -164°; O3-C4-C5-C6 0°; C5-C6-C7-Cl8 -118°; O3-C4-C9-C10 -143° | 0.5
4: C1-C2-O3-C4 -4°; C2-O3-C4-C5 -161°; O3-C4-C5-C6 -126°; C5-C6-C7-Cl8 1°; O3-C4-C9-C10 -150° | 1.8
5: C1-C2-O3-C4 2°; C2-O3-C4-C5 -76°; O3-C4-C5-C6 135°; C5-C6-C7-Cl8 119°; O3-C4-C9-C10 -150° | 3.2

### C=CO[C@H](/C=C\CCl)c1ccc(Cl)cc1

1: C1-C2-O3-C4 -3°; C2-O3-C4-C5 -166°; O3-C4-C5-C6 134°; C5-C6-C7-Cl8 -123°; O3-C4-C9-C10 -150° | 0.0
2: C1-C2-O3-C4 -4°; C2-O3-C4-C5 -165°; O3-C4-C5-C6 139°; C5-C6-C7-Cl8 -126°; O3-C4-C9-C10 -152° | 0.0
3: C1-C2-O3-C4 2°; C2-O3-C4-C5 -75°; O3-C4-C5-C6 144°; C5-C6-C7-Cl8 -112°; O3-C4-C9-C10 -136° | 0.1
4: C1-C2-O3-C4 -174°; C2-O3-C4-C5 -171°; O3-C4-C5-C6 126°; C5-C6-C7-Cl8 99°; O3-C4-C9-C10 24° | 2.4
5: C1-C2-O3-C4 -2°; C2-O3-C4-C5 -165°; O3-C4-C5-C6 -21°; C5-C6-C7-Cl8 -110°; O3-C4-C9-C10 -137° | 3.3

### C=CO[C@H](/C=C/CCl)c1ccc(F)cc1

1: C1-C2-O3-C4 -3°; C2-O3-C4-C5 -162°; O3-C4-C5-C6 -129°; C5-C6-C7-Cl8 118°; O3-C4-C9-C10 35° | 0.0
2: C1-C2-O3-C4 -4°; C2-O3-C4-C5 -165°; O3-C4-C5-C6 123°; C5-C6-C7-Cl8 -118°; O3-C4-C9-C10 -154° | 1.0
3: C1-C2-O3-C4 -3°; C2-O3-C4-C5 -164°; O3-C4-C5-C6 1°; C5-C6-C7-Cl8 -117°; O3-C4-C9-C10 39° | 1.4
4: C1-C2-O3-C4 -4°; C2-O3-C4-C5 -161°; O3-C4-C5-C6 -128°; C5-C6-C7-Cl8 0°; O3-C4-C9-C10 -148° | 2.7
5: C1-C2-O3-C4 -3°; C2-O3-C4-C5 -165°; O3-C4-C5-C6 -1°; C5-C6-C7-Cl8 -1°; O3-C4-C9-C10 -144° | 2.7

### C=CO[C@H](/C=C\CCl)c1ccc(F)cc1

1: C1-C2-O3-C4 0°; C2-O3-C4-C5 -76°; O3-C4-C5-C6 137°; C5-C6-C7-Cl8 107°; O3-C4-C9-C10 23° | 0.0
2: C1-C2-O3-C4 2°; C2-O3-C4-C5 -75°; O3-C4-C5-C6 144°; C5-C6-C7-Cl8 -112°; O3-C4-C9-C10 -135° | 0.7
3: C1-C2-O3-C4 -4°; C2-O3-C4-C5 -165°; O3-C4-C5-C6 134°; C5-C6-C7-Cl8 -122°; O3-C4-C9-C10 -150° | 0.8
4: C1-C2-O3-C4 1°; C2-O3-C4-C5 -73°; O3-C4-C5-C6 160°; C5-C6-C7-Cl8 -88°; O3-C4-C9-C10 65° | 1.1
5: C1-C2-O3-C4 -2°; C2-O3-C4-C5 -165°; O3-C4-C5-C6 -16°; C5-C6-C7-Cl8 -105°; O3-C4-C9-C10 -136° | 3.9

### C=CO[C@H](/C=C/CCl)c1ccc(OC)cc1

1: C1-C2-O3-C4 -3°; C2-O3-C4-C5 -161°; O3-C4-C5-C6 -129°; C5-C6-C7-Cl8 118°; O3-C4-C9-C10 -148° | 0.0
2: C1-C2-O3-C4 -3°; C2-O3-C4-C5 -164°; O3-C4-C5-C6 0°; C5-C6-C7-Cl8 -117°; O3-C4-C9-C10 -142° | 1.3
3: C1-C2-O3-C4 -3°; C2-O3-C4-C5 -165°; O3-C4-C5-C6 126°; C5-C6-C7-Cl8 120°; O3-C4-C9-C10 32° | 2.2
4: C1-C2-O3-C4 -3°; C2-O3-C4-C5 -165°; O3-C4-C5-C6 -3°; C5-C6-C7-Cl8 -2°; O3-C4-C9-C10 39° | 3.1
5: C1-C2-O3-C4 8°; C2-O3-C4-C5 -81°; O3-C4-C5-C6 -6°; C5-C6-C7-Cl8 -118°; O3-C4-C9-C10 -119° | 3.9